Calculated conformers of C[C@@H](CS(N)(=O)=O)[C@H]1C[C@@H]([C@@H](O)c2nn[nH]n2)c2sncc21 (isolated molecules, atoms numbered as in the SMILES, hydrogens last, ±0.1 kcal/mol)

{"conformer": "1", "shape": "C1-C2-C3-S4 -102°; C2-C3-S4-N5 -56°; C3-S4-N5-H29 144°; C1-C2-C8-C9 166°; C9-C10-C11-O12 -56°; hydrogen bond N16-H···O7 2.09 Å", "relative_energy_kcal_per_mol": 0.00}
{"conformer": "2", "shape": "C1-C2-C3-S4 -175°; C2-C3-S4-N5 166°; C3-S4-N5-H29 122°; C1-C2-C8-C9 -66°; C9-C10-C11-O12 175°", "relative_energy_kcal_per_mol": 3.42}
{"conformer": "3", "shape": "C1-C2-C3-S4 -175°; C2-C3-S4-N5 167°; C3-S4-N5-H29 121°; C1-C2-C8-C9 -66°; C9-C10-C11-O12 57°", "relative_energy_kcal_per_mol": 3.43}
{"conformer": "4", "shape": "C1-C2-C3-S4 -106°; C2-C3-S4-N5 61°; C3-S4-N5-H29 -124°; C1-C2-C8-C9 170°; C9-C10-C11-O12 58°", "relative_energy_kcal_per_mol": 3.46}
{"conformer": "5", "shape": "C1-C2-C3-S4 -93°; C2-C3-S4-N5 78°; C3-S4-N5-H29 -131°; C1-C2-C8-C9 164°; C9-C10-C11-O12 -56°; hydrogen bond N16-H···O7 2.15 Å", "relative_energy_kcal_per_mol": 4.15}